Heats of reaction, computed (isolated molecules, 298.15 K, ±0.03 eV):

reaction,type,ΔH (eV),Gibbs energy of reaction (eV),log10 K
ON=Cn1nccn1 + O[N+](=O)[O-] (nitric acid) → O=[N+]([O-])c1cnn(C=NO)n1 + O (water),nitration of the aromatic ring with nitric acid,-0.927,-0.907,15.3
ON=Cn1nccn1 + [H][H] (hydrogen) → ONCn1nccn1,hydrogenation of the C=N bond,-0.819,-0.481,8.1
ON=Cn1ncnn1 + ClCl (chlorine) → ON=Cn1nnc(Cl)n1 + Cl (hydrogen chloride),chlorination of the aromatic ring,-1.072,-1.050,17.8
ON=Cn1ncnn1 + O[N+](=O)[O-] (nitric acid) → O=[N+]([O-])c1nnn(C=NO)n1 + O (water),nitration of the aromatic ring with nitric acid,-0.740,-0.690,11.7
ON=Cn1nnnc1F + [H][H] (hydrogen) → ONCn1nnnc1F,hydrogenation of the C=N bond,-0.919,-0.537,9.1
ON=Cn1nnnc1S + [H][H] (hydrogen) → ONCn1nnnc1S,hydrogenation of the C=N bond,-0.815,-0.445,7.5
ONC#CC1CNC1 + [H][H] (hydrogen) → ONC=CC1CNC1,hydrogenation of the C#C bond to C=C,-2.065,-1.644,27.8
ONC#CC1CNC1 + ClCl (chlorine) → ONC#CC1CNC1Cl + Cl (hydrogen chloride),chlorination of a saturated carbon,-1.481,-1.453,24.6
ONC1CC(Cl)N1 + ClCl (chlorine) → ONC1(Cl)CC(Cl)N1 + Cl (hydrogen chloride),chlorination of a saturated carbon,-1.398,-1.365,23.1
ONC1CC(Cl)N1 + ClCl (chlorine) → ONC1NC(Cl)C1Cl + Cl (hydrogen chloride),chlorination of a saturated carbon,-1.180,-1.154,19.5
ONC1CCCC(O)N1 + ClCl (chlorine) → ONC1CCC(Cl)C(O)N1 + Cl (hydrogen chloride),chlorination of a saturated carbon,-1.269,-1.232,20.8
ONC1CCCC(O)N1 → O=C1CCCC(NO)N1 + [H][H] (hydrogen),loss of hydrogen from the alcohol,0.099,-0.302,5.1
ONC1CCCCN1 + ClCl (chlorine) → ONC1CCCC(Cl)N1 + Cl (hydrogen chloride),chlorination of a saturated carbon,-1.576,-1.553,26.2
ONC1CCCCN1 + ClCl (chlorine) → ONC1(Cl)CCCCN1 + Cl (hydrogen chloride),chlorination of a saturated carbon,-1.587,-1.551,26.2